Calculated proton affinities (isolated molecules, 298.15 K, from a machine-learned potential, ±2 kJ/mol):

C=CCCCCCN:

{"ion_formed": "C=CCCCCC[NH3+]", "atom": "N", "proton_affinity_kj_per_mol": 936.8}

CC(=O)NCCCCF:

{"ion_formed": "CC(=[OH+])NCCCCF", "atom": "O", "proton_affinity_kj_per_mol": 912.0}

CC(C)(C)CCCCS:

{"ion_formed": "CC(C)(C)CCCC[SH2+]", "atom": "S", "proton_affinity_kj_per_mol": 810.6}

CC(C)CCCCC#N:

{"ion_formed": "CC(C)CCCCC#[NH+]", "atom": "N", "proton_affinity_kj_per_mol": 804.8}

CC(C)CCCCC=O:

{"ion_formed": "CC(C)CCCCC=[OH+]", "atom": "O", "proton_affinity_kj_per_mol": 798.4}

CC(C)CCCCCO:

{"ion_formed": "CC(C)CCCCC[OH2+]", "atom": "O", "proton_affinity_kj_per_mol": 795.9}

CC(C)CCCCS:

{"ion_formed": "CC(C)CCCC[SH2+]", "atom": "S", "proton_affinity_kj_per_mol": 808.5}

CCCCC(=O)N=[N+]=[N-]:

{"ion_formed": "CCCCC(=[OH+])N=[N+]=[N-]", "atom": "O", "proton_affinity_kj_per_mol": 822.2}

CCCCC(=O)OO:

{"ion_formed": "CCCCC(=[OH+])OO", "atom": "O", "proton_affinity_kj_per_mol": 801.0}